Enthalpies of homolysis (calculated, gas phase, 298.15 K, from a machine-learned potential, ±0.5 kcal/mol):

CC(=O)CC=Cc1ccccc1:

bond: radicals formed; enthalpy of homolysis (kcal/mol)
C-C: C[C]=O + [CH2]C=Cc1ccccc1; 64.0
C-H: CC(=O)[CH]C=Cc1ccccc1 + [H]; 76.1
C-C: [CH3] + O=[C]CC=Cc1ccccc1; 84.2
C-C: [CH2]C(C)=O + [CH]=Cc1ccccc1; 94.9
C-H: [CH2]C(=O)CC=Cc1ccccc1 + [H]; 96.1
C-H: CC(=O)CC=[C]c1ccccc1 + [H]; 104.0
C-H: CC(=O)C[C]=Cc1ccccc1 + [H]; 108.3
C-H: CC(=O)CC=Cc1[c]cccc1 + [H]; 112.2
C-H: CC(=O)CC=Cc1c[c]ccc1 + [H]; 112.5
C-H: CC(=O)CC=Cc1cc[c]cc1 + [H]; 113.0
C-C: [CH]=CCC(C)=O + [c]1ccccc1; 116.4

CC(=O)CCC=CCC#N:

C-C: [CH2]C(C)=O + [CH2]C=CCC#N; 70.6
C-H: CC(=O)CCC=C[CH]C#N + [H]; 80.9
C-C: C[C]=O + [CH2]CC=CCC#N; 84.7
C-C: [CH3] + N#CCC=CCC[C]=O; 85.1
C-H: CC(=O)C[CH]C=CCC#N + [H]; 86.2
C-H: CC(=O)[CH]CC=CCC#N + [H]; 93.4
C-C: [CH]=CCCC(C)=O + [CH2]C#N; 94.5
C-H: [CH2]C(=O)CCC=CCC#N + [H]; 97.0
C-C: [CH2]CC(C)=O + [CH]=CCC#N; 102.8
C-C: [CH2]C=CCCC(C)=O + [C]#N; 106.8
C-H: CC(=O)CC[C]=CCC#N + [H]; 108.8
C-H: CC(=O)CCC=[C]CC#N + [H]; 110.6

CC(=O)NC=CCC(C)(C)C:

C-C: [CH2]C=CNC(C)=O + C[C](C)C; 70.2
C-N: C[C]=O + CC(C)(C)CC=C[NH]; 81.2
C-H: CC(=O)NC=C[CH]C(C)(C)C + [H]; 86.5
C-C: C[C](C)CC=CNC(C)=O + [CH3]; 87.1
C-C: [CH3] + CC(C)(C)CC=CN[C]=O; 89.1
N-H: CC(=O)[N]C=CCC(C)(C)C + [H]; 93.0
C-H: [CH2]C(=O)NC=CCC(C)(C)C + [H]; 98.3
C-H: [CH2]C(C)(C)CC=CNC(C)=O + [H]; 102.6
C-C: [CH]=CNC(C)=O + [CH2]C(C)(C)C; 102.8
C-H: CC(=O)N[C]=CCC(C)(C)C + [H]; 108.9
C-H: CC(=O)NC=[C]CC(C)(C)C + [H]; 109.3
C-N: CC([NH])=O + [CH]=CCC(C)(C)C; 110.4

CC(=O)NC=CCC(C)C:

C-C: [CH2]C=CNC(C)=O + C[CH]C; 71.1
C-N: C[C]=O + CC(C)CC=C[NH]; 81.1
C-H: CC(=O)NC=C[CH]C(C)C + [H]; 83.9
C-C: [CH3] + CC(C)CC=CN[C]=O; 89.0
C-C: C[CH]CC=CNC(C)=O + [CH3]; 89.2
N-H: CC(=O)[N]C=CCC(C)C + [H]; 92.9
C-H: C[C](C)CC=CNC(C)=O + [H]; 96.5
C-H: [CH2]C(=O)NC=CCC(C)C + [H]; 97.9
C-H: [CH2]C(C)CC=CNC(C)=O + [H]; 101.4
C-C: [CH]=CNC(C)=O + [CH2]C(C)C; 102.3
C-H: CC(=O)N[C]=CCC(C)C + [H]; 109.0
C-H: CC(=O)NC=[C]CC(C)C + [H]; 109.5
C-N: CC([NH])=O + [CH]=CCC(C)C; 110.1

CC(=O)NC=CCCO:

C-C: [CH2]C=CNC(C)=O + [CH2]O; 71.8
C-N: C[C]=O + [NH]C=CCCO; 81.1
C-H: CC(=O)NC=C[CH]CO + [H]; 88.5
C-C: [CH3] + O=[C]NC=CCCO; 88.9
N-H: CC(=O)[N]C=CCCO + [H]; 95.5
C-H: CC(=O)NC=CC[CH]O + [H]; 96.1
C-O: [CH2]CC=CNC(C)=O + [OH]; 96.8
C-H: [CH2]C(=O)NC=CCCO + [H]; 97.8
C-C: [CH]=CNC(C)=O + [CH2]CO; 104.3
O-H: CC(=O)NC=CCC[O] + [H]; 105.4
C-H: CC(=O)N[C]=CCCO + [H]; 109.2
C-H: CC(=O)NC=[C]CCO + [H]; 110.6
C-N: CC([NH])=O + [CH]=CCCO; 111.4

CC(=O)NC=CCNC(C)=O:

C-H: CC(=O)N[CH]C=CNC(C)=O + [H]; 83.8
C-N: [CH2]C=CNC(C)=O + CC([NH])=O; 83.8
C-N: C[C]=O + CC(=O)NCC=C[NH]; 86.1
C-C: [CH3] + CC(=O)NCC=CN[C]=O; 90.1
C-C: CC(=O)NC=CCN[C]=O + [CH3]; 90.7
C-H: [CH2]C(=O)NC=CCNC(C)=O + [H]; 97.7
C-H: [CH2]C(=O)NCC=CNC(C)=O + [H]; 98.6
C-N: CC(=O)NC=CC[NH] + C[C]=O; 98.9
N-H: CC(=O)[N]C=CCNC(C)=O + [H]; 99.1
C-C: [CH]=CNC(C)=O + [CH2]NC(C)=O; 100.8
N-H: CC(=O)[N]CC=CNC(C)=O + [H]; 108.6
C-H: CC(=O)N[C]=CCNC(C)=O + [H]; 111.5
C-H: CC(=O)NC=[C]CNC(C)=O + [H]; 112.2
C-N: CC([NH])=O + [CH]=CCNC(C)=O; 115.6

CC(=O)NC=CCOC(C)=O:

C-O: [CH2]C=CNC(C)=O + CC([O])=O; 75.4
C-H: CC(=O)NC=C[CH]OC(C)=O + [H]; 84.6
C-N: C[C]=O + CC(=O)OCC=C[NH]; 86.3
C-C: [CH3] + CC(=O)OCC=CN[C]=O; 90.5
C-C: CC(=O)NC=CCO[C]=O + [CH3]; 97.4
C-H: [CH2]C(=O)NC=CCOC(C)=O + [H]; 97.8
N-H: CC(=O)[N]C=CCOC(C)=O + [H]; 98.6
C-O: CC(=O)NC=CC[O] + C[C]=O; 101.0
C-H: [CH2]C(=O)OCC=CNC(C)=O + [H]; 101.9
C-C: [CH]=CNC(C)=O + [CH2]OC(C)=O; 105.2
C-H: CC(=O)N[C]=CCOC(C)=O + [H]; 110.0
C-H: CC(=O)NC=[C]COC(C)=O + [H]; 112.4
C-N: CC([NH])=O + [CH]=CCOC(C)=O; 114.5

CC(=O)NC=CCc1ccc(Cl)cc1:

C-H: CC(=O)NC=C[CH]c1ccc(Cl)cc1 + [H]; 79.9
C-N: C[C]=O + [NH]C=CCc1ccc(Cl)cc1; 81.1
C-C: [CH2]C=CNC(C)=O + Clc1cc[c]cc1; 86.9
C-C: [CH3] + O=[C]NC=CCc1ccc(Cl)cc1; 89.7
C-C: [CH]=CNC(C)=O + [CH2]c1ccc(Cl)cc1; 90.0
N-H: CC(=O)[N]C=CCc1ccc(Cl)cc1 + [H]; 93.4
C-Cl: CC(=O)NC=CCc1cc[c]cc1 + [Cl]; 97.0
C-H: [CH2]C(=O)NC=CCc1ccc(Cl)cc1 + [H]; 98.3
C-H: CC(=O)NC=[C]Cc1ccc(Cl)cc1 + [H]; 110.3
C-N: CC([NH])=O + [CH]=CCc1ccc(Cl)cc1; 110.6
C-H: CC(=O)N[C]=CCc1ccc(Cl)cc1 + [H]; 111.3
C-H: CC(=O)NC=CCc1[c]cc(Cl)cc1 + [H]; 112.8
C-H: CC(=O)NC=CCc1c[c]c(Cl)cc1 + [H]; 114.4